Electron affinities of radicals, calculated (gas phase, 298.15 K, ±0.5 kcal/mol)

radical: anion, electron affinity (kcal/mol)
O=C(Oc1ccccc1)[C]1CO1: O=C(Oc1ccccc1)[C-]1CO1, 40.7